## Conformers, calculated (isolated molecules, atoms numbered as in the SMILES, hydrogens last, ±0.4 kJ/mol)

### CN(CCO)c1ccnn1C(C)(C)C

conformer: shape | relative energy (kJ/mol)
1: C1-N2-C3-C4 69°; N2-C3-C4-O5 52°; C3-C4-O5-H22 -38°; C1-N2-C6-C7 68°; N9-N10-C11-C12 -8° | 0.00
2: C1-N2-C3-C4 161°; N2-C3-C4-O5 -61°; C3-C4-O5-H22 43°; C1-N2-C6-C7 89°; N9-N10-C11-C12 41° | 5.29
3: C1-N2-C3-C4 -73°; N2-C3-C4-O5 -53°; C3-C4-O5-H22 36°; C1-N2-C6-C7 -89°; N9-N10-C11-C12 75° | 5.54
4: C1-N2-C3-C4 175°; N2-C3-C4-O5 83°; C3-C4-O5-H22 -52°; C1-N2-C6-C7 74°; N9-N10-C11-C12 -2° | 6.79
5: C1-N2-C3-C4 74°; N2-C3-C4-O5 -78°; C3-C4-O5-H22 -175°; C1-N2-C6-C7 62°; N9-N10-C11-C12 -1° | 9.85

### COc1ccc([C@@H](O)/C=C/C(=O)S)cc1

1: C1-O2-C3-C4 1°; C5-C6-C7-O8 126°; C6-C7-O8-H22 -47°; C6-C7-C9-C10 -119°; C9-C10-C11-O12 0° | 0.00
2: C1-O2-C3-C4 -180°; C5-C6-C7-O8 125°; C6-C7-O8-H22 -46°; C6-C7-C9-C10 -120°; C9-C10-C11-O12 -1° | 0.43
3: C1-O2-C3-C4 -179°; C5-C6-C7-O8 124°; C6-C7-O8-H22 -46°; C6-C7-C9-C10 -119°; C9-C10-C11-O12 179° | 2.20
4: C1-O2-C3-C4 1°; C5-C6-C7-O8 128°; C6-C7-O8-H22 -48°; C6-C7-C9-C10 -119°; C9-C10-C11-O12 1° | 5.19
5: C1-O2-C3-C4 0°; C5-C6-C7-O8 138°; C6-C7-O8-H22 -49°; C6-C7-C9-C10 110°; C9-C10-C11-O12 -179° | 5.92